Isomers, computed (isolated molecules, 298.15 K):

**C10H22N2 (±0.01 eV)**

{"isomer": "CN[C@H]1CCCC[C@H](NC)CC1", "delta_h_relative_to_the_lowest_isomer_listed_ev": 0.000}
{"isomer": "CN[C@H]1CCCC[C@@H](NC)CC1", "delta_h_relative_to_the_lowest_isomer_listed_ev": 0.019}

**C6H8N2 (±0.016 eV)**

{"isomer": "CCc1cccnn1", "delta_h_relative_to_the_lowest_isomer_listed_ev": 0.000}
{"isomer": "C#CN1C[C@H]2CN[C@H]21", "delta_h_relative_to_the_lowest_isomer_listed_ev": 3.067}

**C11H17Cl (±0.02 eV)**

{"isomer": "ClC[C@H]1C=CCC[C@@H]1C1CCC1", "delta_h_relative_to_the_lowest_isomer_listed_ev": 0.000}
{"isomer": "ClC[C@H]1CCC=C[C@@H]1C1CCC1", "delta_h_relative_to_the_lowest_isomer_listed_ev": 0.009}
{"isomer": "CCC#CC1(Cl)CCCCCC1", "delta_h_relative_to_the_lowest_isomer_listed_ev": 0.479}
{"isomer": "C=CC[C@H](C=C)C[C@H](C=C)CCl", "delta_h_relative_to_the_lowest_isomer_listed_ev": 0.780}

**C7H14N2O (±0.009 eV)**

{"isomer": "CCC/N=C/CNC(C)=O", "delta_h_relative_to_the_lowest_isomer_listed_ev": 0.000}
{"isomer": "CCC/N=C\\CNC(C)=O", "delta_h_relative_to_the_lowest_isomer_listed_ev": 0.284}